Reaction enthalpies from bond strengths, computed (isolated molecules, 298.15 K, bond dissociation enthalpies in kJ/mol, machine-learned potential, ±2 kJ/mol):

COC=CN(C)CBr + chloromethane, CCl -> methane, C + CN(C=COCCl)CBr: ΔH -27 kJ/mol
  broken: H-C in COC=CN(C)CBr 409, C-Cl in chloromethane, CCl 350
  formed: H-C in methane, C 438, C-Cl in CN(C=COCCl)CBr 348